# Computed enthalpies of homolysis (isolated molecules, 298.15 K, ±0.4 kcal/mol)

## N#CCCCCO

{"bond": "C-C", "radicals_formed": "[C]#N + [CH2]CCCO", "enthalpy_of_homolysis_kcal_per_mol": 122.0}
{"bond": "O-H", "radicals_formed": "N#CCCCC[O] + [H] (hydrogen atom)", "enthalpy_of_homolysis_kcal_per_mol": 105.1}
{"bond": "C-H", "radicals_formed": "N#CCC[CH]CO + [H] (hydrogen atom)", "enthalpy_of_homolysis_kcal_per_mol": 100.2}
{"bond": "C-H", "radicals_formed": "N#CC[CH]CCO + [H] (hydrogen atom)", "enthalpy_of_homolysis_kcal_per_mol": 99.2}
{"bond": "C-H", "radicals_formed": "N#CCCC[CH]O + [H] (hydrogen atom)", "enthalpy_of_homolysis_kcal_per_mol": 94.9}
{"bond": "C-O", "radicals_formed": "[CH2]CCCC#N + [OH] (hydroxyl radical)", "enthalpy_of_homolysis_kcal_per_mol": 94.4}
{"bond": "C-H", "radicals_formed": "N#C[CH]CCCO + [H] (hydrogen atom)", "enthalpy_of_homolysis_kcal_per_mol": 92.6}
{"bond": "C-C", "radicals_formed": "[CH2]CC#N + [CH2]CO", "enthalpy_of_homolysis_kcal_per_mol": 91.4}
{"bond": "C-C", "radicals_formed": "[CH2]CCC#N + [CH2]O", "enthalpy_of_homolysis_kcal_per_mol": 87.2}
{"bond": "C-C", "radicals_formed": "[CH2]C#N + [CH2]CCO", "enthalpy_of_homolysis_kcal_per_mol": 84.0}

## CC(O)C(O)[SiH3]

{"bond": "O-H", "radicals_formed": "CC([O])C(O)[SiH3] + [H] (hydrogen atom)", "enthalpy_of_homolysis_kcal_per_mol": 105.9}
{"bond": "C-H", "radicals_formed": "[CH2]C(O)C(O)[SiH3] + [H] (hydrogen atom)", "enthalpy_of_homolysis_kcal_per_mol": 101.8}
{"bond": "O-H", "radicals_formed": "CC(O)C([O])[SiH3] + [H] (hydrogen atom)", "enthalpy_of_homolysis_kcal_per_mol": 96.4}
{"bond": "C-O", "radicals_formed": "C[CH]C(O)[SiH3] + [OH] (hydroxyl radical)", "enthalpy_of_homolysis_kcal_per_mol": 94.8}
{"bond": "Si-H", "radicals_formed": "CC(O)C(O)[SiH2] + [H] (hydrogen atom)", "enthalpy_of_homolysis_kcal_per_mol": 92.7}
{"bond": "C-H", "radicals_formed": "C[C](O)C(O)[SiH3] + [H] (hydrogen atom)", "enthalpy_of_homolysis_kcal_per_mol": 91.8}
{"bond": "C-O", "radicals_formed": "CC(O)[CH][SiH3] + [OH] (hydroxyl radical)", "enthalpy_of_homolysis_kcal_per_mol": 89.2}
{"bond": "C-H", "radicals_formed": "CC(O)[C](O)[SiH3] + [H] (hydrogen atom)", "enthalpy_of_homolysis_kcal_per_mol": 88.4}
{"bond": "C-C", "radicals_formed": "[CH3] (methyl radical) + O[CH]C(O)[SiH3]", "enthalpy_of_homolysis_kcal_per_mol": 86.4}
{"bond": "C-C", "radicals_formed": "C[CH]O + O[CH][SiH3]", "enthalpy_of_homolysis_kcal_per_mol": 78.6}
{"bond": "C-Si", "radicals_formed": "CC(O)[CH]O + [SiH3]", "enthalpy_of_homolysis_kcal_per_mol": 78.0}